**Calculated geometry and vibrations (isolated molecules, Å, at the energy minimum)**

CO[C@H]1C[C@H]2CSCN(CO)[C@]21SCn1cccn1, C12H19N3O2S2:

Frequencies (harmonic, cm-1): 36, 48, 60, 67, 86, 92, 121, 144, 155, 164, 171, 202, 213, 221, 282, 291, 307, 328, 356, 365, 380, 408, 420, 464, 496, 606, 622, 626, 664, 704, 709, 735, 747, 768, 774, 787, 826, 834, 852, 897, 899, 912, 923, 935, 939, 991, 1000, 1007, 1024, 1039, 1063, 1072, 1088, 1099, 1109, 1138, 1178, 1183, 1185, 1188, 1200, 1218, 1238, 1248, 1252, 1268, 1282, 1304, 1315, 1320, 1326, 1347, 1369, 1383, 1390, 1411, 1430, 1438, 1458, 1464, 1467, 1476, 1481, 1493, 1500, 1506, 1516, 1517, 1555, 3000, 3044, 3057, 3060, 3066, 3070, 3071, 3075, 3081, 3124, 3135, 3138, 3143, 3152, 3163, 3253, 3264, 3283, 3642
Zero-point energy: 197.3 kcal/mol
Entropy at 298.15 K (vibrations below 60 cm^-1 counted as 60): 583.6 J/(mol K)
Rotational constants (GHz): 0.528, 0.263, 0.243

38
CO[C@H]1C[C@H]2CSCN(CO)[C@]21SCn1cccn1 C12H19N3O2S2
C -0.762 -2.897 -0.573
O -0.436 -1.837 0.302
C -0.922 -0.610 -0.192
C -2.411 -0.383 0.168
C -1.983 0.494 1.367
C -1.922 -0.236 2.693
S -1.018 0.732 3.931
C 0.345 1.315 2.823
N 0.497 0.469 1.680
C 1.741 -0.221 1.474
O 2.798 0.565 0.951
C -0.553 0.584 0.744
S -0.629 2.173 -0.232
C 0.970 2.226 -1.057
N 1.175 1.188 -2.046
C 0.546 1.034 -3.230
C 0.991 -0.154 -3.770
C 1.895 -0.656 -2.819
N 1.999 0.159 -1.773
H -1.844 -3.001 -0.692
H -0.313 -2.737 -1.558
H -0.363 -3.807 -0.134
H -0.643 -0.492 -1.240
H -2.954 -1.293 0.418
H -2.954 0.175 -0.590
H -2.501 1.446 1.483
H -1.444 -1.205 2.565
H -2.923 -0.388 3.097
H 0.118 2.341 2.529
H 1.259 1.311 3.409
H 2.068 -0.572 2.452
H 1.552 -1.072 0.829
H 2.805 0.393 -0.002
H 1.020 3.201 -1.538
H 1.768 2.138 -0.325
H -0.162 1.763 -3.582
H 0.713 -0.586 -4.714
H 2.478 -1.561 -2.847

CO[C@H]1C[C@@H]2CSCN(CO)[C@]21SCn1cccn1, C12H19N3O2S2:

Frequencies (harmonic, cm-1): 30, 40, 58, 78, 102, 115, 120, 135, 161, 181, 197, 222, 224, 246, 258, 302, 324, 339, 356, 373, 384, 408, 454, 480, 490, 562, 592, 594, 626, 665, 707, 713, 748, 758, 765, 773, 802, 846, 850, 889, 897, 908, 932, 947, 975, 987, 989, 1048, 1056, 1065, 1072, 1108, 1110, 1111, 1120, 1146, 1165, 1180, 1185, 1191, 1200, 1230, 1232, 1248, 1250, 1255, 1266, 1288, 1298, 1310, 1325, 1328, 1341, 1386, 1403, 1410, 1425, 1438, 1460, 1478, 1479, 1483, 1484, 1488, 1489, 1501, 1519, 1545, 1558, 2960, 3000, 3013, 3032, 3058, 3068, 3078, 3082, 3087, 3095, 3104, 3118, 3145, 3150, 3152, 3252, 3260, 3282, 3688
Zero-point energy: 197.1 kcal/mol
Entropy at 298.15 K (vibrations below 60 cm^-1 counted as 60): 577.4 J/(mol K)
Rotational constants (GHz): 0.495, 0.232, 0.212

38
CO[C@H]1C[C@@H]2CSCN(CO)[C@]21SCn1cccn1 C12H19N3O2S2
C 3.459 0.052 0.044
O 2.294 0.770 0.413
C 1.153 -0.065 0.385
C 0.964 -0.892 1.693
C 0.195 0.330 2.236
C -0.959 0.450 3.194
S -1.321 2.239 3.253
C -1.334 2.663 1.485
N -0.202 2.185 0.690
C -0.292 2.712 -0.658
O 0.754 2.225 -1.451
C -0.106 0.754 0.794
S -1.604 -0.159 0.180
C -1.274 -0.317 -1.606
N -1.084 -1.678 -2.032
C -2.040 -2.547 -2.433
C -1.420 -3.757 -2.644
C -0.071 -3.515 -2.327
N 0.128 -2.255 -1.950
H 3.349 -0.374 -0.956
H 3.665 -0.754 0.751
H 4.284 0.758 0.055
H 1.112 -0.616 -0.554
H 1.874 -1.162 2.223
H 0.350 -1.771 1.516
H 0.958 1.041 2.558
H -0.701 0.176 4.216
H -1.833 -0.123 2.884
H -1.327 3.752 1.476
H -2.278 2.314 1.052
H -0.271 3.803 -0.577
H -1.230 2.421 -1.154
H 1.518 2.100 -0.870
H -2.139 0.077 -2.134
H -0.396 0.268 -1.867
H -3.065 -2.236 -2.539
H -1.870 -4.671 -2.984
H 0.763 -4.195 -2.364